Calculated positions (bohr), relaxed molecules. Atoms in the order of the SMILES, hydrogens last

CN(C)COC(=N)CC1CC1

Double bond: C6=N7

atom x y z
C1 1.992 6.362 1.838
N2 3.771 4.488 0.913
C3 4.316 4.823 -1.756
C4 3.113 1.979 1.558
O5 0.764 1.265 0.315
C6 -0.062 -1.086 0.798
N7 1.133 -2.546 2.281
C8 -2.456 -1.617 -0.653
C9 -3.728 -4.049 0.065
C10 -5.278 -5.415 -1.880
C11 -2.785 -6.493 -1.043
H12 1.666 6.060 3.847
H13 2.799 8.236 1.586
H14 0.172 6.291 0.852
H15 5.655 3.385 -2.366
H16 5.170 6.672 -2.044
H17 2.621 4.691 -2.939
H18 2.832 1.800 3.586
H19 4.573 0.665 0.950
H20 0.224 -4.231 2.378
H21 -1.975 -1.640 -2.661
H22 -3.726 -0.013 -0.388
H23 -4.416 -4.138 1.988
H24 -5.375 -4.591 -3.744
H25 -6.979 -6.354 -1.266
H26 -1.217 -6.378 -2.345
H27 -2.812 -8.162 0.127

O=C(O)/C=C\Cc1ccco1

Double bonds: O1=C2, C4=C5
Aromatic bonds: C7:C8, C7:O11, C8:C9, C9:C10, C10:O11

atom x y z
O1 1.382 -5.615 -0.222
C2 0.394 -5.363 1.819
O3 -0.535 -7.355 3.120
C4 0.011 -3.003 3.250
C5 0.628 -0.691 2.435
C6 1.806 0.022 -0.045
C7 0.405 2.130 -1.269
C8 -0.978 2.304 -3.417
C9 -1.875 4.858 -3.546
C10 -0.971 6.028 -1.461
O11 0.427 4.397 -0.042
H12 -0.227 -8.822 2.082
H13 -0.849 -3.229 5.087
H14 0.229 0.877 3.689
H15 3.749 0.629 0.312
H16 1.873 -1.585 -1.315
H17 -1.313 0.800 -4.743
H18 -3.027 5.698 -4.994
H19 -1.130 7.919 -0.739